**Electron affinities of radicals (computed, isolated molecules, 298.15 K, from a machine-learned potential, ±0.5 kcal/mol)**

radical: anion | electron affinity (kcal/mol)
NCC=C=C[CH]C(=O)O: NCC=C=C[CH-]C(=O)O | 43.6
O=C(O)C1[CH]C(=O)N(Cl)CC1: O=C(O)C1[CH-]C(=O)N(Cl)CC1 | 50.0
O=C(O)[C]1CCN(Cl)C(=O)C1: O=C(O)[C-]1CCN(Cl)C(=O)C1 | 50.8
NCC=C=CCC([O])=O: NCC=C=CCC(=O)[O-] | 83.2
[O]C(=O)C1CCN(Cl)C(=O)C1: O=C([O-])C1CCN(Cl)C(=O)C1 | 91.7